Distorted molecules, calculated positions (nm) and forces (kJ/mol/nm, ±9). Atoms in the order of the SMILES, hydrogens last

N#Cc1ccc(/C=C/[C@@H]2C[C@@H]2C(F)(F)F)cc1:

Energy above the relaxed shape: 37.4 kJ/mol

atom  x (nm)   y (nm)   z (nm)   Fx (kJ/mol/nm)  Fy (kJ/mol/nm)  Fz (kJ/mol/nm)
N1    -0.4595  -0.3597  -0.3172  41              29              -2
C2    -0.3919  -0.2919  -0.2520  -84             4               213
C3    -0.3083  -0.2080  -0.1714  1109            231             -2037
C4    -0.1984  -0.1431  -0.2286  175             20              -368
C5    -0.1177  -0.0622  -0.1505  -28             -25             -25
C6    -0.1442  -0.0444  -0.0141  307             274             185
C7    -0.0604  0.0385   0.0730   35              -4              -65
C8    0.0616   0.0850   0.0435   16              15              8
C9    0.1389   0.1681   0.1372   4               6               -3
C10   0.2373   0.2709   0.0867   -11             24              41
C11   0.2876   0.1503   0.1593   26              -21             -11
C12   0.3667   0.0460   0.0877   -44             -5              -4
F13   0.3418   -0.0765  0.1356   10              14              -10
F14   0.3421   0.0424   -0.0442  13              4               26
F15   0.4979   0.0678   0.1023   5               -1              -8
C16   -0.2553  -0.1090  0.0410   1814            1501            584
C17   -0.3283  -0.1855  -0.0405  -5244           -3101           2619
H18   -0.1775  -0.1562  -0.3337  54              30              -37
H19   -0.0343  -0.0115  -0.1966  12              2               1
H20   -0.1022  0.0606   0.1706   -8              6               22
H21   0.1074   0.0619   -0.0519  -8              0               10
H22   0.0854   0.1946   0.2274   0               -1              -3
H23   0.2533   0.2737   -0.0200  1               -4              -25
H24   0.2429   0.3660   0.1372   -2              -19             -15
H25   0.3224   0.1629   0.2607   1               4               4
H26   -0.2774  -0.0956  0.1461   -127            -123            -95
H27   -0.4219  -0.2404  0.0078   1935            1139            -1007

Bond to hydrogen, length, relaxed length, force on H away from its neighbour:
C4–H18 0.1080 0.1080 43
C5–H19 0.1079 0.1079 10
C7–H20 0.1085 0.1085 24
C8–H21 0.1083 0.1083 -12
C9–H22 0.1082 0.1082 -3
C10–H23 0.1079 0.1079 25
C10–H24 0.1078 0.1078 -24
C11–H25 0.1079 0.1079 5
C16–H26 0.1082 0.1082 -82
C17–H27 0.1188 0.1079 -2461

CC(C)(C)/C=C(/C(F)F)C1CC1:

Energy above the relaxed shape: 51.1 kJ/mol

atom  x (nm)   y (nm)   z (nm)   Fx (kJ/mol/nm)  Fy (kJ/mol/nm)  Fz (kJ/mol/nm)
C1    -0.2119  0.0941   -0.0258  -1440           2036            1524
C2    -0.1394  0.0169   0.0808   359             -1111           545
C3    -0.2450  -0.0530  0.1694   1042            -1737           251
C4    -0.0561  0.1051   0.1721   647             129             349
C5    -0.0527  -0.0918  0.0153   -757            326             255
C6    0.0559   -0.0798  -0.0614  547             1145            551
C7    0.1122   -0.2063  -0.1089  2215            -406            -1518
F8    0.1159   -0.2120  -0.2477  -484            25              622
F9    0.2492   -0.2203  -0.0774  -1071           251             261
C10   0.1244   0.0512   -0.0907  183             -981            -325
C11   0.2399   0.0643   -0.1865  -86             -1778           855
C12   0.2629   0.0863   -0.0422  587             -3117           685
H13   -0.2813  0.1693   0.0319   1097            -1117           -1215
H14   -0.2761  0.0305   -0.0837  -214            -291            -389
H15   -0.1466  0.1518   -0.0896  94              57              -197
H16   -0.3099  0.0146   0.2221   -214            422             49
H17   -0.1963  -0.1209  0.2464   -328            929             -724
H18   -0.3039  -0.1227  0.1091   -186            262             -33
H19   -0.0025  0.0453   0.2485   -327            196             -405
H20   -0.1191  0.1765   0.2249   -109            18              -11
H21   0.0197   0.1616   0.1179   -54             -15             8
H22   -0.0901  -0.1922  0.0277   -124            -244            114
H23   0.0645   -0.2954  -0.0730  -356            -230            155
H24   0.0593   0.1336   -0.0929  -721            716             2
H25   0.2781   -0.0256  -0.2290  159             -432            -74
H26   0.2402   0.1422   -0.2528  -79             1900            -1233
H27   0.3156   0.0023   0.0139   -628            1364            -820
H28   0.2791   0.1823   -0.0081  251             1682            719

Bond to hydrogen, length, relaxed length, force on H away from its neighbour:
C1–H13 0.1175 0.1091 -1960
C1–H14 0.1073 0.1090 510
C1–H15 0.1080 0.1090 204
C3–H16 0.1075 0.1091 419
C3–H17 0.1136 0.1090 -1186
C3–H18 0.1094 0.1091 -49
C4–H19 0.1108 0.1091 -543
C4–H20 0.1089 0.1091 70
C4–H21 0.1090 0.1088 -49
C5–H22 0.1079 0.1086 283
C7–H23 0.1073 0.1088 401
C10–H24 0.1050 0.1078 1009
C11–H25 0.1065 0.1076 451
C11–H26 0.1023 0.1080 2246
C12–H27 0.1139 0.1078 -1700
C12–H28 0.1032 0.1081 1842